Conformers, calculated (gas phase, atoms numbered as in the SMILES, hydrogens last, ±0.004 eV)

**CP(C)[C@H](OCN)[C@H]1CC[C@H](CCO)[C@](CO)(C(F)F)S[C@@H]1CN**

{"conformer": "1", "shape": "C1-P2-C4-O5 -66°; P2-C4-O5-C6 135°; C4-O5-C6-N7 -81°; O5-C6-N7-H34 67°; P2-C4-C8-C9 74°", "energy_above_the_lowest_ev": 0.000}
{"conformer": "2", "shape": "C1-P2-C4-O5 57°; P2-C4-O5-C6 88°; C4-O5-C6-N7 -178°; O5-C6-N7-H34 -59°; P2-C4-C8-C9 62°", "energy_above_the_lowest_ev": 0.045}
{"conformer": "3", "shape": "C1-P2-C4-O5 -96°; P2-C4-O5-C6 87°; C4-O5-C6-N7 76°; O5-C6-N7-H34 -69°; P2-C4-C8-C9 67°", "energy_above_the_lowest_ev": 0.054}
{"conformer": "4", "shape": "C1-P2-C4-O5 -172°; P2-C4-O5-C6 117°; C4-O5-C6-N7 179°; O5-C6-N7-H34 -61°; P2-C4-C8-C9 47°", "energy_above_the_lowest_ev": 0.109}
{"conformer": "5", "shape": "C1-P2-C4-O5 -64°; P2-C4-O5-C6 113°; C4-O5-C6-N7 -178°; O5-C6-N7-H34 59°; P2-C4-C8-C9 61°", "energy_above_the_lowest_ev": 0.153}

**CP(C)[C@H](OCN)[C@H]1CC[C@@H](CCO)[C@](CO)(C(F)F)S[C@H]1CN**

{"conformer": "1", "shape": "C1-P2-C4-O5 -160°; P2-C4-O5-C6 150°; C4-O5-C6-N7 166°; O5-C6-N7-H34 59°; P2-C4-C8-C9 -86°", "energy_above_the_lowest_ev": 0.000}
{"conformer": "2", "shape": "C1-P2-C4-O5 167°; P2-C4-O5-C6 68°; C4-O5-C6-N7 168°; O5-C6-N7-H34 62°; P2-C4-C8-C9 71°", "energy_above_the_lowest_ev": 0.084}
{"conformer": "3", "shape": "C1-P2-C4-O5 25°; P2-C4-O5-C6 150°; C4-O5-C6-N7 -171°; O5-C6-N7-H34 57°; P2-C4-C8-C9 -47°; hydrogen bond O17-H···N24 1.80 Å", "energy_above_the_lowest_ev": 0.157}
{"conformer": "4", "shape": "C1-P2-C4-O5 -50°; P2-C4-O5-C6 120°; C4-O5-C6-N7 179°; O5-C6-N7-H34 -59°; P2-C4-C8-C9 173°; hydrogen bond N24-H···O17 2.08 Å", "energy_above_the_lowest_ev": 0.173}
{"conformer": "5", "shape": "C1-P2-C4-O5 -61°; P2-C4-O5-C6 98°; C4-O5-C6-N7 78°; O5-C6-N7-H34 -66°; P2-C4-C8-C9 72°", "energy_above_the_lowest_ev": 0.323}

**CP(C)[C@H](OCN)[C@H]1CC[C@@H](CCO)[C@@](CO)(C(F)F)S[C@H]1CN**

{"conformer": "1", "shape": "C1-P2-C4-O5 -48°; P2-C4-O5-C6 111°; C4-O5-C6-N7 -177°; O5-C6-N7-H34 -59°; P2-C4-C8-C9 178°", "energy_above_the_lowest_ev": 0.000}
{"conformer": "2", "shape": "C1-P2-C4-O5 -162°; P2-C4-O5-C6 129°; C4-O5-C6-N7 161°; O5-C6-N7-H34 -60°; P2-C4-C8-C9 76°; hydrogen bond O17-H···N24 2.10 Å", "energy_above_the_lowest_ev": 0.008}
{"conformer": "3", "shape": "C1-P2-C4-O5 38°; P2-C4-O5-C6 145°; C4-O5-C6-N7 157°; O5-C6-N7-H34 -83°; P2-C4-C8-C9 -65°", "energy_above_the_lowest_ev": 0.057}
{"conformer": "4", "shape": "C1-P2-C4-O5 -178°; P2-C4-O5-C6 88°; C4-O5-C6-N7 173°; O5-C6-N7-H34 -61°; P2-C4-C8-C9 95°", "energy_above_the_lowest_ev": 0.068}
{"conformer": "5", "shape": "C1-P2-C4-O5 -59°; P2-C4-O5-C6 129°; C4-O5-C6-N7 179°; O5-C6-N7-H34 56°; P2-C4-C8-C9 -77°; hydrogen bond N24-H···O5 2.26 Å", "energy_above_the_lowest_ev": 0.138}

**CP(C)C(Oc1c(O)c(NN)nn1C#N)P(C)C**

{"conformer": "1", "shape": "C1-P2-C4-O5 -85°; P2-C4-O5-C6 -87°; C4-O5-C6-C7 64°; C6-C7-O8-H26 -7°; C7-C9-N10-N11 164°", "energy_above_the_lowest_ev": 0.000}
{"conformer": "2", "shape": "C1-P2-C4-O5 56°; P2-C4-O5-C6 -104°; C4-O5-C6-C7 -37°; C6-C7-O8-H26 -164°; C7-C9-N10-N11 -38°", "energy_above_the_lowest_ev": 0.020}
{"conformer": "3", "shape": "C1-P2-C4-O5 158°; P2-C4-O5-C6 -160°; C4-O5-C6-C7 -120°; C6-C7-O8-H26 -166°; C7-C9-N10-N11 -37°", "energy_above_the_lowest_ev": 0.092}
{"conformer": "4", "shape": "C1-P2-C4-O5 62°; P2-C4-O5-C6 165°; C4-O5-C6-C7 -108°; C6-C7-O8-H26 -166°; C7-C9-N10-N11 -37°", "energy_above_the_lowest_ev": 0.131}

**CP(C)[C@H](Oc1cnncn1)c1ccccc1**

{"conformer": "1", "shape": "C1-P2-C4-O5 53°; P2-C4-O5-C6 159°; C4-O5-C6-C7 177°; P2-C4-C12-C13 -79°", "energy_above_the_lowest_ev": 0.000}
{"conformer": "2", "shape": "C1-P2-C4-O5 178°; P2-C4-O5-C6 157°; C4-O5-C6-C7 176°; P2-C4-C12-C13 -93°", "energy_above_the_lowest_ev": 0.030}
{"conformer": "3", "shape": "C1-P2-C4-O5 -177°; P2-C4-O5-C6 85°; C4-O5-C6-C7 -175°; P2-C4-C12-C13 -90°", "energy_above_the_lowest_ev": 0.052}

**CP(C)[C@H](S)[P@@](CCO)c1ccnn1[Si](C)(C)CCN**

{"conformer": "1", "shape": "C1-P2-C4-S5 69°; P2-C4-S5-H28 -79°; P2-C4-P6-C7 -174°; C4-P6-C7-C8 165°; P6-C7-C8-O9 64°; hydrogen bond O9-H···N20 1.92 Å", "energy_above_the_lowest_ev": 0.000}
{"conformer": "2", "shape": "C1-P2-C4-S5 -59°; P2-C4-S5-H28 -73°; P2-C4-P6-C7 -169°; C4-P6-C7-C8 -111°; P6-C7-C8-O9 -80°; hydrogen bond O9-H···N20 1.93 Å", "energy_above_the_lowest_ev": 0.068}
{"conformer": "3", "shape": "C1-P2-C4-S5 45°; P2-C4-S5-H28 -76°; P2-C4-P6-C7 -168°; C4-P6-C7-C8 174°; P6-C7-C8-O9 68°", "energy_above_the_lowest_ev": 0.160}
{"conformer": "4", "shape": "C1-P2-C4-S5 174°; P2-C4-S5-H28 37°; P2-C4-P6-C7 170°; C4-P6-C7-C8 62°; P6-C7-C8-O9 -55°", "energy_above_the_lowest_ev": 0.215}
{"conformer": "5", "shape": "C1-P2-C4-S5 -164°; P2-C4-S5-H28 -56°; P2-C4-P6-C7 -177°; C4-P6-C7-C8 -107°; P6-C7-C8-O9 -176°", "energy_above_the_lowest_ev": 0.223}